# Computed reaction enthalpies from bond strengths (isolated molecules, 298.15 K, bond dissociation enthalpies in kcal/mol, ±0.5 kcal/mol)

CC(CO)CCBr + chlorine, ClCl → OCCl + CC(Cl)CCBr; broken C-C in CC(CO)CCBr 85.7, Cl-Cl in chlorine, ClCl 57.8; formed C-Cl in OCCl 83.2, C-Cl in CC(Cl)CCBr 86.0; ΔH 143.5 - 169.2 = -25.7 kcal/mol

C=NC(=O)CCc1ccccc1 + hydrogen peroxide, OO → C=NC(=O)CCO + phenol, Oc1ccccc1; broken C-C in C=NC(=O)CCc1ccccc1 103.4, O-O in hydrogen peroxide, OO 50.1; formed C-O in C=NC(=O)CCO 96.0, C-O in phenol, Oc1ccccc1 111.3; ΔH 153.5 - 207.3 = -53.8 kcal/mol